**Calculated bond dissociation enthalpies (gas phase, 298.15 K, machine-learned potential, ±0.02 eV)**

**C1OC2CCSC2O1**

| bond | radicals formed | bond dissociation enthalpy (eV) |
| --- | --- | --- |
| C-H | [CH]1OC2CCSC2O1 + [H] | 4.088 |
| C-H | C1O[C]2CCSC2O1 + [H] | 4.223 |
| C-H | [CH]1CSC2OCOC12 + [H] | 4.358 |
| C-H | [CH]1CC2OCOC2S1 + [H] | 4.054 |
| C-H | C1O[C]2SCCC2O1 + [H] | 4.188 |

**C1OC2CNCC2S1**

| bond | radicals formed | bond dissociation enthalpy (eV) |
| --- | --- | --- |
| C-H | [CH]1OC2CNCC2S1 + [H] | 3.902 |
| C-H | C1O[C]2CNCC2S1 + [H] | 4.188 |
| C-H | [CH]1NCC2SCOC12 + [H] | 3.911 |
| N-H | C1OC2C[N]CC2S1 + [H] | 4.064 |
| C-H | [CH]1NCC2OCSC12 + [H] | 3.914 |
| C-H | C1OC2CNC[C]2S1 + [H] | 4.056 |

**C1OC2CSC2CS1**

| bond | radicals formed | bond dissociation enthalpy (eV) |
| --- | --- | --- |
| C-H | [CH]1OC2CSC2CS1 + [H] | 3.995 |
| C-H | C1O[C]2CSC2CS1 + [H] | 4.227 |
| C-H | [CH]1SC2CSCOC12 + [H] | 4.094 |
| C-H | C1OC2CS[C]2CS1 + [H] | 4.015 |
| C-H | [CH]1SCOC2CSC12 + [H] | 4.010 |